## Calculated reaction thermochemistry (isolated molecules, 298.15 K, ±0.8 kcal/mol)

reaction,heat of reaction (kcal/mol),Gibbs energy of reaction (kcal/mol)
C[Si](C)(C)c1ccc(O)cc1 + nitric acid (O[N+](=O)[O-]) = C[Si](C)(C)c1ccc(O)cc1[N+](=O)[O-] + water (O),-30.4,-28.3
C[Si](C)(C)c1ccc(OC(F)(F)F)cc1 + chlorine (ClCl) = C[Si](C)(CCl)c1ccc(OC(F)(F)F)cc1 + hydrogen chloride (Cl),-25.6,-25.0